Conformers of C=COC/C=C\C=O, computed (gas phase, atoms numbered as in the SMILES, hydrogens last, ±0.4 kJ/mol):

{"conformer": "1", "shape": "C1-C2-O3-C4 0°; C2-O3-C4-C5 180°; O3-C4-C5-C6 180°; C5-C6-C7-O8 0°", "delta_e_kj_per_mol": 0.0}
{"conformer": "2", "shape": "C1-C2-O3-C4 1°; C2-O3-C4-C5 -75°; O3-C4-C5-C6 180°; C5-C6-C7-O8 2°", "delta_e_kj_per_mol": 3.1}
{"conformer": "3", "shape": "C1-C2-O3-C4 0°; C2-O3-C4-C5 179°; O3-C4-C5-C6 144°; C5-C6-C7-O8 178°", "delta_e_kj_per_mol": 5.8}
{"conformer": "4", "shape": "C1-C2-O3-C4 0°; C2-O3-C4-C5 -180°; O3-C4-C5-C6 -68°; C5-C6-C7-O8 179°", "delta_e_kj_per_mol": 9.9}